**Bond strengths (calculated, isolated molecules, 298.15 K, ±0.5 kcal/mol)**

CSCN=CCOC(C)=O

bond: radicals formed | bond dissociation enthalpy (kcal/mol)
- C-S: C[S] + [CH2]N=CCOC(C)=O | 61.2
- C-N: [CH2]SC + CC(=O)OCC=[N] | 68.3
- C-S: [CH3] + CC(=O)OCC=NC[S] | 74.8
- C-O: [CH2]C=NCSC + CC([O])=O | 75.8
- C-H: CS[CH]N=CCOC(C)=O + [H] | 82.1
- C-H: CSCN=C[CH]OC(C)=O + [H] | 88.2
- C-C: [CH]=NCSC + [CH2]OC(C)=O | 89.0
- C-H: [CH2]SCN=CCOC(C)=O + [H] | 94.7
- C-C: CSCN=CCO[C]=O + [CH3] | 95.0
- C-H: CSCN=[C]COC(C)=O + [H] | 97.3
- C-H: [CH2]C(=O)OCC=NCSC + [H] | 98.5
- C-O: CSCN=CC[O] + C[C]=O | 99.8

CCC1CCCC1c1ccccc1

- C-H: CCC1CCC[C]1c1ccccc1 + [H] | 85.8
- C-C: [CH2]C + [CH]1CCCC1c1ccccc1 | 85.9
- C-C: [CH3] + [CH2]C1CCCC1c1ccccc1 | 89.6
- C-H: CC[C]1CCCC1c1ccccc1 + [H] | 94.8
- C-H: CCC1C[CH]CC1c1ccccc1 + [H] | 96.1
- C-H: CCC1CC[CH]C1c1ccccc1 + [H] | 96.1
- C-H: CCC1[CH]CCC1c1ccccc1 + [H] | 96.6
- C-H: C[CH]C1CCCC1c1ccccc1 + [H] | 99.2
- C-C: CCC1[CH]CCC1 + [c]1ccccc1 | 100.1
- C-H: [CH2]CC1CCCC1c1ccccc1 + [H] | 101.3
- C-H: CCC1CCCC1c1[c]cccc1 + [H] | 111.8
- C-H: CCC1CCCC1c1c[c]ccc1 + [H] | 112.3
- C-H: CCC1CCCC1c1cc[c]cc1 + [H] | 112.9

c1ccc(C2CCCC(C3CC3)C2)cc1

- C-H: c1ccc([C]2CCCC(C3CC3)C2)cc1 + [H] | 88.2
- C-H: c1ccc(C2CCC[C](C3CC3)C2)cc1 + [H] | 96.2
- C-C: [CH]1CCCC(c2ccccc2)C1 + [CH]1CC1 | 98.4
- C-H: [CH]1CC(c2ccccc2)CC(C2CC2)C1 + [H] | 98.9
- C-H: [CH]1CCC(C2CC2)CC1c1ccccc1 + [H] | 99.0
- C-H: [CH]1C(c2ccccc2)CCCC1C1CC1 + [H] | 99.2
- C-H: [CH]1CCC(c2ccccc2)CC1C1CC1 + [H] | 99.4
- C-C: [c]1ccccc1 + [CH]1CCCC(C2CC2)C1 | 102.0
- C-H: c1ccc(C2CCCC([C]3CC3)C2)cc1 + [H] | 106.5
- C-H: [CH]1CC1C1CCCC(c2ccccc2)C1 + [H] | 108.7
- C-H: [c]1ccccc1C1CCCC(C2CC2)C1 + [H] | 111.9
- C-H: [c]1cccc(C2CCCC(C3CC3)C2)c1 + [H] | 112.4
- C-H: [c]1ccc(C2CCCC(C3CC3)C2)cc1 + [H] | 112.8

N#Cc1cscc1C1CC1

- C-H: N#Cc1cscc1[C]1CC1 + [H] | 98.2
- C-H: N#Cc1cscc1C1[CH]C1 + [H] | 108.7
- C-C: N#Cc1[c]csc1 + [CH]1CC1 | 117.6
- C-H: N#Cc1cs[c]c1C1CC1 + [H] | 118.3
- C-H: N#Cc1[c]scc1C1CC1 + [H] | 119.0
- C-C: [C]#N + [c]1cscc1C1CC1 | 136.3

C=C(C)[SiH2]OC

- C-H: [CH2]C(=C)[SiH2]OC + [H] | 88.4
- C-C: C=[C][SiH2]OC + [CH3] | 92.7
- Si-H: C=C(C)[SiH]OC + [H] | 92.8
- C-O: C=C(C)[SiH2][O] + [CH3] | 93.5
- C-H: [CH2]O[SiH2]C(=C)C + [H] | 96.5
- C-Si: C=[C]C + CO[SiH2] | 96.7
- C-H: [CH]=C(C)[SiH2]OC + [H] | 108.0
- O-Si: C=C(C)[SiH2] + C[O] | 113.3

C=CCN=CCSC

- C-N: [CH2]C=C + CSCC=[N] | 60.9
- C-S: [CH2]C=NCC=C + C[S] | 63.2
- C-S: C=CCN=CC[S] + [CH3] | 75.3
- C-H: C=C[CH]N=CCSC + [H] | 77.2
- C-C: [CH]=NCC=C + [CH2]SC | 83.8
- C-H: C=CCN=C[CH]SC + [H] | 84.4
- C-C: [CH]=C + [CH2]N=CCSC | 88.5
- C-H: [CH2]SCC=NCC=C + [H] | 94.4
- C-H: C=CCN=[C]CSC + [H] | 98.6
- C-H: C=[C]CN=CCSC + [H] | 108.8
- C-H: [CH]=CCN=CCSC + [H] | 111.2

CSC1=NOCC1

- C-S: [CH3] + [S]C1=NOCC1 | 69.0
- C-H: CSC1=NOC[CH]1 + [H] | 85.8
- C-S: C[S] + [C]1=NOCC1 | 90.2
- C-H: CSC1=NO[CH]C1 + [H] | 93.2
- C-H: [CH2]SC1=NOCC1 + [H] | 96.0

C=CC(CSC)C(=O)NCC

- C-C: C=C[CH]C(=O)NCC + [CH2]SC | 64.1
- C-C: C=C[CH]CSC + CCN[C]=O | 71.5
- C-S: C=CC(C[S])C(=O)NCC + [CH3] | 73.2
- C-S: [CH2]C(C=C)C(=O)NCC + C[S] | 73.5
- C-H: C=C[C](CSC)C(=O)NCC + [H] | 83.2
- C-C: [CH2]NC(=O)C(C=C)CSC + [CH3] | 83.6
- C-H: C=CC(CSC)C(=O)N[CH]C + [H] | 92.4
- C-C: [CH]=C + CCNC(=O)[CH]CSC | 92.7
- C-H: [CH2]SCC(C=C)C(=O)NCC + [H] | 93.0
- C-H: C=CC([CH]SC)C(=O)NCC + [H] | 94.3
- C-N: C=CC(CSC)C([NH])=O + [CH2]C | 97.2
- C-N: C=CC([C]=O)CSC + CC[NH] | 98.7
- C-H: [CH2]CNC(=O)C(C=C)CSC + [H] | 102.5
- N-H: C=CC(CSC)C(=O)[N]CC + [H] | 107.7
- C-H: C=[C]C(CSC)C(=O)NCC + [H] | 108.3
- C-H: [CH]=CC(CSC)C(=O)NCC + [H] | 110.9